Calculated positions (Å) and forces (eV/Å, ±0.009), distorted molecules. Atoms in the order of the SMILES, hydrogens last

CO[C@](O)(COC(F)(F)F)Cc1ccccc1:

Energy above the relaxed shape: 7.884 eV

atom x y z Fx Fy Fz
C1 1.777 -2.124 -0.108 -0.572 11.889 19.711
O2 1.179 -0.739 -0.089 0.149 -1.101 -1.840
C3 -0.401 -0.628 -0.272 6.690 -11.116 2.058
O4 -0.789 -1.281 0.879 -1.787 0.793 1.090
C5 -0.733 -1.597 -1.424 0.748 2.856 -0.778
O6 -0.076 -1.246 -2.643 1.095 2.178 -0.226
C7 -0.287 -1.877 -3.808 -2.322 -4.983 7.306
F8 0.441 -1.448 -4.683 1.541 1.860 -3.788
F9 -1.606 -1.996 -3.985 0.131 0.671 -1.688
F10 0.080 -3.262 -3.568 -0.173 1.424 -0.843
C11 -0.501 0.663 -0.360 -5.699 9.358 -6.421
C12 -0.333 1.648 0.666 2.469 -0.223 4.311
C13 -1.348 1.738 1.635 0.980 0.633 -0.619
C14 -1.159 2.387 2.832 5.345 2.750 0.561
C15 0.175 3.011 3.127 -4.218 -6.944 -8.076
C16 1.183 2.666 2.178 3.177 6.351 8.197
C17 1.084 2.082 1.086 -5.758 -4.875 -8.942
H18 1.809 -2.562 -0.816 0.283 -9.288 -16.352
H19 2.855 -1.855 0.298 -2.156 -0.965 -0.806
H20 1.153 -2.605 0.743 1.445 0.023 -1.481
H21 -0.706 -0.639 1.633 -0.067 -0.831 -1.063
H22 -1.744 -1.513 -1.539 -2.859 -0.154 -0.557
H23 -0.444 -2.552 -1.250 0.666 -2.778 1.339
H24 -0.034 0.996 -1.313 0.132 -0.336 0.569
H25 -1.699 0.748 -0.772 2.394 0.225 1.111
H26 -2.321 1.386 1.441 -0.951 -0.607 -0.505
H27 -1.859 2.645 3.539 -1.998 -0.046 1.156
H28 0.301 3.503 3.923 1.234 3.746 5.862
H29 2.170 3.158 2.401 -0.715 -0.731 -0.013
H30 1.740 1.880 0.249 0.792 0.219 0.726

C=C[C@H](S/C=C\C(=O)O)c1ccccc1:

Energy above the relaxed shape: 8.478 eV

atom x y z Fx Fy Fz
C1 -2.266 -0.798 1.870 1.207 0.561 1.610
C2 -1.194 0.062 1.461 -7.652 -9.703 -4.689
C3 -0.754 -0.225 0.054 1.544 4.987 -0.373
S4 1.088 -0.607 0.002 -1.541 -1.757 0.771
C5 0.904 -2.201 0.803 3.106 -3.983 1.178
C6 1.971 -3.271 1.028 -2.633 8.351 -1.968
C7 3.362 -2.777 0.669 -9.801 -32.121 19.371
O8 3.557 -1.994 0.104 8.681 29.888 -20.084
O9 4.222 -3.930 0.923 2.489 3.276 -1.042
C10 -0.837 1.257 -0.723 1.135 -2.837 1.676
C11 -0.071 2.302 -0.241 1.930 -3.188 3.856
C12 -0.030 3.488 -0.874 -2.928 2.156 -1.897
C13 -0.971 3.707 -1.909 -0.626 -2.067 -3.644
C14 -1.778 2.453 -2.569 5.862 4.411 6.893
C15 -1.602 1.327 -1.870 -1.865 -3.685 -0.752
H16 -2.642 -0.918 2.987 0.867 0.850 -2.394
H17 -2.774 -1.603 1.225 1.193 1.616 0.575
H18 -0.713 0.661 1.988 3.931 5.238 4.819
H19 -1.358 -0.908 -0.491 -0.257 -0.720 -0.242
H20 -0.081 -2.499 1.250 0.767 0.700 -0.834
H21 1.714 -4.126 1.485 -0.674 -2.822 1.582
H22 5.067 -3.465 0.550 -1.435 -2.000 1.050
H23 0.621 2.074 0.780 -1.940 0.809 -2.992
H24 0.389 4.347 -0.424 0.974 0.638 0.156
H25 -0.947 4.637 -2.606 -0.163 -1.493 1.756
H26 -2.255 2.672 -3.375 -3.127 0.790 -4.818
H27 -2.120 0.317 -2.184 0.956 2.107 0.435